Bond strengths (calculated, isolated molecules, 298.15 K, from a machine-learned potential, ±2 kJ/mol)

CSN1CCC(C2CC2)CC1:

bond	radicals formed	bond dissociation enthalpy (kJ/mol)
C-H	CSN1CCC(C2[CH]C2)CC1 + hydrogen atom ([H])	455.3
C-H	CSN1CCC([C]2CC2)CC1 + hydrogen atom ([H])	446.2
C-H	CSN1C[CH]C(C2CC2)CC1 + hydrogen atom ([H])	421.2
C-C	CSN1CC[CH]CC1 + [CH]1CC1	413.1
C-H	CSN1CC[C](C2CC2)CC1 + hydrogen atom ([H])	403.9
C-H	CSN1[CH]CC(C2CC2)CC1 + hydrogen atom ([H])	393.6
C-H	[CH2]SN1CCC(C2CC2)CC1 + hydrogen atom ([H])	393.3
N-S	C[S] + C1CC(C2CC2)CC[N]1	261.3
C-S	methyl radical ([CH3]) + [S]N1CCC(C2CC2)CC1	241.4

CCc1cc(OC(C)=O)ccc1C#N:

bond	radicals formed	bond dissociation enthalpy (kJ/mol)
C-C	CCc1[c]ccc(OC(C)=O)c1 + [C]#N	566.3
C-H	CCc1cc(OC(C)=O)c[c]c1C#N + hydrogen atom ([H])	479.2
C-H	CCc1cc(OC(C)=O)[c]cc1C#N + hydrogen atom ([H])	478.2
C-H	CCc1[c]c(OC(C)=O)ccc1C#N + hydrogen atom ([H])	475.5
C-C	ethyl radical ([CH2]C) + CC(=O)Oc1c[c]c(C#N)cc1	442.6
C-H	[CH2]Cc1cc(OC(C)=O)ccc1C#N + hydrogen atom ([H])	428.7
C-O	CCc1c[c]ccc1C#N + CC([O])=O	419.1
C-H	[CH2]C(=O)Oc1ccc(C#N)c(CC)c1 + hydrogen atom ([H])	412.2
C-C	CCc1cc(O[C]=O)ccc1C#N + methyl radical ([CH3])	392.4
C-H	C[CH]c1cc(OC(C)=O)ccc1C#N + hydrogen atom ([H])	365.9
C-C	methyl radical ([CH3]) + [CH2]c1cc(OC(C)=O)ccc1C#N	326.7
C-O	CCc1cc([O])ccc1C#N + acetyl radical (C[C]=O)	322.0